## Conformers, calculated (gas phase, atoms numbered as in the SMILES, hydrogens last, machine-learned potential, ±0.004 eV)

### COC(=O)C1CCCCC1

{"conformer": "1", "shape": "C1-O2-C3-O4 -1°; O2-C3-C5-C6 158°; C3 on C5 equatorial", "energy_above_the_lowest_ev": 0.000}
{"conformer": "2", "shape": "C1-O2-C3-O4 0°; O2-C3-C5-C6 -173°; C3 on C5 axial", "energy_above_the_lowest_ev": 0.027}
{"conformer": "3", "shape": "C1-O2-C3-O4 0°; O2-C3-C5-C6 62°; C3 on C5 equatorial", "energy_above_the_lowest_ev": 0.028}
{"conformer": "4", "shape": "C1-O2-C3-O4 -1°; O2-C3-C5-C6 164°", "energy_above_the_lowest_ev": 0.250}

### CO[C@@H]1CC[C@@H](C(=O)O)CC1

{"conformer": "1", "shape": "C1-O2-C3-C4 -75°; C5-C6-C7-O8 14°; C6-C7-O9-H21 -178°; O2 on C3 equatorial; C7 on C6 equatorial", "energy_above_the_lowest_ev": 0.000}
{"conformer": "2", "shape": "C1-O2-C3-C4 -163°; C5-C6-C7-O8 -118°; C6-C7-O9-H21 -180°; O2 on C3 equatorial; C7 on C6 equatorial", "energy_above_the_lowest_ev": 0.029}
{"conformer": "3", "shape": "C1-O2-C3-C4 67°; C5-C6-C7-O8 110°; C6-C7-O9-H21 178°; O2 on C3 equatorial; C7 on C6 equatorial", "energy_above_the_lowest_ev": 0.096}
{"conformer": "4", "shape": "C1-O2-C3-C4 -172°; C5-C6-C7-O8 9°; C6-C7-O9-H21 -178°", "energy_above_the_lowest_ev": 0.214}
{"conformer": "5", "shape": "C1-O2-C3-C4 -164°; C5-C6-C7-O8 103°; C6-C7-O9-H21 -3°; O2 on C3 equatorial; C7 on C6 equatorial", "energy_above_the_lowest_ev": 0.214}

### CO[C@@H]1CC[C@H](C(C)(C)C)CC1

{"conformer": "1", "shape": "C1-O2-C3-C4 -74°; C5-C6-C7-C8 -172°; O2 on C3 equatorial; C7 on C6 axial", "energy_above_the_lowest_ev": 0.000}
{"conformer": "2", "shape": "C1-O2-C3-C4 -160°; C5-C6-C7-C8 -54°", "energy_above_the_lowest_ev": 0.010}
{"conformer": "3", "shape": "C1-O2-C3-C4 -68°; C5-C6-C7-C8 -175°", "energy_above_the_lowest_ev": 0.019}
{"conformer": "4", "shape": "C1-O2-C3-C4 -76°; C5-C6-C7-C8 -72°", "energy_above_the_lowest_ev": 0.022}
{"conformer": "5", "shape": "C1-O2-C3-C4 62°; C5-C6-C7-C8 -50°; O2 on C3 equatorial; C7 on C6 axial", "energy_above_the_lowest_ev": 0.087}

### CO[C@@H]1CC[C@@H](C(C)(C)C)CC1

{"conformer": "1", "shape": "C1-O2-C3-C4 -75°; C5-C6-C7-C8 63°; O2 on C3 equatorial; C7 on C6 equatorial", "energy_above_the_lowest_ev": 0.000}
{"conformer": "2", "shape": "C1-O2-C3-C4 58°; C5-C6-C7-C8 62°; O2 on C3 equatorial; C7 on C6 equatorial", "energy_above_the_lowest_ev": 0.090}
{"conformer": "3", "shape": "C1-O2-C3-C4 -67°; C5-C6-C7-C8 71°", "energy_above_the_lowest_ev": 0.199}
{"conformer": "4", "shape": "C1-O2-C3-C4 -80°; C5-C6-C7-C8 175°", "energy_above_the_lowest_ev": 0.215}
{"conformer": "5", "shape": "C1-O2-C3-C4 -78°; C5-C6-C7-C8 177°", "energy_above_the_lowest_ev": 0.217}